# Calculated conformers (gas phase, atoms numbered as in the SMILES, hydrogens last, from a machine-learned potential, ±0.4 kJ/mol)

## C[C@H](c1ccnnn1)c1nncc([C@@](C)(N)NO)n1

conformer	shape	ΔE (kJ/mol)
1	C1-C2-C3-C4 163°; C1-C2-C9-N10 -121°; C12-C13-C14-C15 91°; C13-C14-N16-H30 -30°; C13-C14-N17-O18 -69°; hydrogen bond N16-H···N19 2.20 Å; hydrogen bond O18-H···N16 2.06 Å	0.00
2	C1-C2-C3-C4 -71°; C1-C2-C9-N10 47°; C12-C13-C14-C15 -102°; C13-C14-N16-H30 -170°; C13-C14-N17-O18 170°	2.80
3	C1-C2-C3-C4 131°; C1-C2-C9-N10 -71°; C12-C13-C14-C15 -71°; C13-C14-N16-H30 -169°; C13-C14-N17-O18 -69°	4.14
4	C1-C2-C3-C4 -65°; C1-C2-C9-N10 46°; C12-C13-C14-C15 -72°; C13-C14-N16-H30 -168°; C13-C14-N17-O18 -69°	4.61
5	C1-C2-C3-C4 178°; C1-C2-C9-N10 -119°; C12-C13-C14-C15 -68°; C13-C14-N16-H30 -167°; C13-C14-N17-O18 -70°	8.29

## C[C@H](c1ccoc1)[C@@]1(C(=O)O)COCC[C@@H]1Cc1ccccc1

conformer	shape	ΔE (kJ/mol)
1	C1-C2-C3-C4 -48°; C1-C2-C8-C9 80°; C2-C8-C9-O10 122°; C8-C9-O11-H31 -172°; C15-C16-C17-C18 154°; C2 on C8 axial; C9 on C8 equatorial; C17 on C16 axial	0.00
2	C1-C2-C3-C4 130°; C1-C2-C8-C9 -65°; C2-C8-C9-O10 122°; C8-C9-O11-H31 -180°; C15-C16-C17-C18 62°; C2 on C8 axial; C9 on C8 equatorial; C17 on C16 axial	9.06
3	C1-C2-C3-C4 -67°; C1-C2-C8-C9 -66°; C2-C8-C9-O10 155°; C8-C9-O11-H31 -177°; C15-C16-C17-C18 68°	10.27
4	C1-C2-C3-C4 -49°; C1-C2-C8-C9 71°; C2-C8-C9-O10 -75°; C8-C9-O11-H31 -7°; C15-C16-C17-C18 65°; C2 on C8 axial; C9 on C8 equatorial; C17 on C16 axial	13.49
5	C1-C2-C3-C4 -74°; C1-C2-C8-C9 -70°; C2-C8-C9-O10 -24°; C8-C9-O11-H31 176°; C15-C16-C17-C18 65°	14.18

## C[C@H](c1ccsc1)n1cc(C(F)(F)S(=O)(=O)[C@H]2CCCCN2)nn1

conformer	shape	ΔE (kJ/mol)
1	C1-C2-C3-C4 179°; C1-C2-N8-C9 79°; C9-C10-C11-F12 157°; C10-C11-S14-O15 60°; C11-S14-C17-C18 94°; S14 on C17 equatorial	0.00
2	C1-C2-C3-C4 -66°; C1-C2-N8-C9 -149°; C9-C10-C11-F12 -179°; C10-C11-S14-O15 -65°; C11-S14-C17-C18 167°; S14 on C17 equatorial	8.82
3	C1-C2-C3-C4 83°; C1-C2-N8-C9 -134°; C9-C10-C11-F12 -51°; C10-C11-S14-O15 -62°; C11-S14-C17-C18 -54°; S14 on C17 equatorial	8.87
4	C1-C2-C3-C4 -62°; C1-C2-N8-C9 40°; C9-C10-C11-F12 -50°; C10-C11-S14-O15 -167°; C11-S14-C17-C18 -168°; hydrogen bond N22-H···N23 2.23 Å	9.29
5	C1-C2-C3-C4 -166°; C1-C2-N8-C9 -131°; C9-C10-C11-F12 -179°; C10-C11-S14-O15 -61°; C11-S14-C17-C18 -54°; S14 on C17 equatorial	10.41